Reaction enthalpies from bond strengths, computed (isolated molecules, 298.15 K, bond dissociation enthalpies in kJ/mol, ±2 kJ/mol)

O=CCC(=O)NCBr + ammonia (N) → NBr + CNC(=O)CC=O: ΔH 107 kJ/mol
  broken: Br-C in O=CCC(=O)NCBr 267, N-H in ammonia (N) 449
  formed: Br-N in NBr 218, C-H in CNC(=O)CC=O 391